Computed conformers (isolated molecules, atoms numbered as in the SMILES, hydrogens last, ±0.4 kJ/mol):

O=C(c1cccc(Cl)c1)[C@@H]1CC[C@@H]2CCN[C@H]2C1

conformer: shape | ΔE (kJ/mol)
1: O1-C2-C3-C4 14°; O1-C2-C10-C11 10°; C2 on C10 axial; C14 on C13 equatorial; N16 on C17 equatorial | 0.0
2: O1-C2-C3-C4 13°; O1-C2-C10-C11 11°; C2 on C10 axial; C14 on C13 equatorial; N16 on C17 equatorial | 0.0
3: O1-C2-C3-C4 -164°; O1-C2-C10-C11 10°; C2 on C10 axial; C14 on C13 equatorial; N16 on C17 equatorial | 0.1
4: O1-C2-C3-C4 -13°; O1-C2-C10-C11 115°; C2 on C10 axial; C14 on C13 equatorial; N16 on C17 equatorial | 1.8
5: O1-C2-C3-C4 162°; O1-C2-C10-C11 116°; C2 on C10 axial; C14 on C13 equatorial; N16 on C17 equatorial | 2.0

O=C(c1cccc(Cl)c1)[C@@H]1CC[C@H]2CCN[C@@H]2C1

1: O1-C2-C3-C4 9°; O1-C2-C10-C11 19°; C2 on C10 equatorial; C14 on C13 equatorial; N16 on C17 equatorial | 0.0
2: O1-C2-C3-C4 -174°; O1-C2-C10-C11 21°; C2 on C10 equatorial; C14 on C13 equatorial; N16 on C17 equatorial | 0.8
3: O1-C2-C3-C4 0°; O1-C2-C10-C11 98°; C2 on C10 equatorial; C14 on C13 equatorial; N16 on C17 equatorial | 0.9
4: O1-C2-C3-C4 -178°; O1-C2-C10-C11 22°; C2 on C10 equatorial; C14 on C13 equatorial; N16 on C17 equatorial | 1.1
5: O1-C2-C3-C4 173°; O1-C2-C10-C11 104°; C2 on C10 equatorial; C14 on C13 equatorial; N16 on C17 equatorial | 1.6

O=C(c1cccc(Cl)c1)[C@@H]1CC[C@H]2CCN[C@H]2C1

1: O1-C2-C3-C4 8°; O1-C2-C10-C11 17°; C2 on C10 equatorial; C14 on C13 equatorial; N16 on C17 axial | 0.0
2: O1-C2-C3-C4 -171°; O1-C2-C10-C11 19°; C2 on C10 equatorial; C14 on C13 equatorial; N16 on C17 axial | 0.7
3: O1-C2-C3-C4 175°; O1-C2-C10-C11 103°; C2 on C10 equatorial; C14 on C13 equatorial; N16 on C17 axial | 2.4
4: O1-C2-C3-C4 -2°; O1-C2-C10-C11 23°; C2 on C10 equatorial; C14 on C13 equatorial; N16 on C17 axial | 7.0
5: O1-C2-C3-C4 169°; O1-C2-C10-C11 103°; C2 on C10 equatorial; C14 on C13 equatorial; N16 on C17 axial | 9.1

CC(=O)[C@@H]1NC(=O)[C@@H]1c1ccc([N+](=O)[O-])cc1

1: C1-C2-C4-N5 -178°; C6-C8-C9-C10 -30°; C11-C12-N13-O14 0° | 0.0
2: C1-C2-C4-N5 177°; C6-C8-C9-C10 155°; C11-C12-N13-O14 1° | 1.2
3: C1-C2-C4-N5 21°; C6-C8-C9-C10 -164°; C11-C12-N13-O14 1° | 2.1

CC(=O)[C@@H]1NC(=O)[C@H]1c1ccc([N+](=O)[O-])cc1

1: C1-C2-C4-N5 17°; C6-C8-C9-C10 149°; C11-C12-N13-O14 -180° | 0.0
2: C1-C2-C4-N5 180°; C6-C8-C9-C10 48°; C11-C12-N13-O14 -179° | 0.2
3: C1-C2-C4-N5 178°; C6-C8-C9-C10 141°; C11-C12-N13-O14 -1° | 1.0

C[C@@](CF)(c1cc(NO)n[nH]1)[C@@H](Cl)Oc1ccccn1

1: C1-C2-C3-F4 55°; C1-C2-C5-C6 97°; C6-C7-N8-O9 -55°; C7-N8-O9-H28 126°; C1-C2-C12-Cl13 56° | 0.0
2: C1-C2-C3-F4 52°; C1-C2-C5-C6 -68°; C6-C7-N8-O9 54°; C7-N8-O9-H28 -126°; C1-C2-C12-Cl13 53°; hydrogen bond N11-H···N20 2.07 Å | 4.5
3: C1-C2-C3-F4 56°; C1-C2-C5-C6 -173°; C6-C7-N8-O9 -47°; C7-N8-O9-H28 127°; C1-C2-C12-Cl13 54° | 8.6
4: C1-C2-C3-F4 56°; C1-C2-C5-C6 93°; C6-C7-N8-O9 176°; C7-N8-O9-H28 -14°; C1-C2-C12-Cl13 57°; hydrogen bond O9-H···N10 2.02 Å | 8.9
5: C1-C2-C3-F4 -51°; C1-C2-C5-C6 -172°; C6-C7-N8-O9 -47°; C7-N8-O9-H28 127°; C1-C2-C12-Cl13 -62° | 12.7